**Bond strengths (computed, gas phase, 298.15 K, ±2 kJ/mol)**

C=CS(=O)(=O)CCS(C)(=O)=O:

| bond | radicals formed | bond dissociation enthalpy (kJ/mol) |
| --- | --- | --- |
| C-S | [CH]=C (vinyl radical) + CS(=O)(=O)CC[S](=O)=O | 339 |
| C-S | C=C[S](=O)=O + [CH2]CS(C)(=O)=O | 294 |
| C-C | [CH2]S(=O)(=O)C=C + [CH2]S(C)(=O)=O | 397 |
| C-S | [CH2]CS(=O)(=O)C=C + C[S](=O)=O | 295 |
| C-S | C=CS(=O)(=O)CC[S](=O)=O + [CH3] (methyl radical) | 306 |
| C-H | [CH]=CS(=O)(=O)CCS(C)(=O)=O + [H] (hydrogen atom) | 466 |
| C-H | C=[C]S(=O)(=O)CCS(C)(=O)=O + [H] (hydrogen atom) | 468 |
| C-H | C=CS(=O)(=O)[CH]CS(C)(=O)=O + [H] (hydrogen atom) | 411 |
| C-H | C=CS(=O)(=O)C[CH]S(C)(=O)=O + [H] (hydrogen atom) | 416 |
| C-H | [CH2]S(=O)(=O)CCS(=O)(=O)C=C + [H] (hydrogen atom) | 439 |

C=CS(=O)(=O)CCS(C)=O:

| bond | radicals formed | bond dissociation enthalpy (kJ/mol) |
| --- | --- | --- |
| C-S | [CH]=C (vinyl radical) + CS(=O)CC[S](=O)=O | 338 |
| C-S | C=C[S](=O)=O + [CH2]CS(C)=O | 293 |
| C-C | [CH2]S(=O)(=O)C=C + [CH2]S(C)=O | 386 |
| C-S | [CH2]CS(=O)(=O)C=C + C[S]=O | 223 |
| C-S | C=CS(=O)(=O)CC[S]=O + [CH3] (methyl radical) | 230 |
| C-H | [CH]=CS(=O)(=O)CCS(C)=O + [H] (hydrogen atom) | 466 |
| C-H | C=[C]S(=O)(=O)CCS(C)=O + [H] (hydrogen atom) | 468 |
| C-H | C=CS(=O)(=O)[CH]CS(C)=O + [H] (hydrogen atom) | 416 |
| C-H | C=CS(=O)(=O)C[CH]S(C)=O + [H] (hydrogen atom) | 403 |
| C-H | [CH2]S(=O)CCS(=O)(=O)C=C + [H] (hydrogen atom) | 425 |

C=CS(=O)(=O)CC[N+](=O)[O-]:

| bond | radicals formed | bond dissociation enthalpy (kJ/mol) |
| --- | --- | --- |
| C-S | [CH]=C (vinyl radical) + O=[N+]([O-])CC[S](=O)=O | 339 |
| C-S | C=C[S](=O)=O + [CH2]C[N+](=O)[O-] | 299 |
| C-C | [CH2]S(=O)(=O)C=C + [CH2][N+](=O)[O-] | 384 |
| C-H | [CH]=CS(=O)(=O)CC[N+](=O)[O-] + [H] (hydrogen atom) | 467 |
| C-H | C=[C]S(=O)(=O)CC[N+](=O)[O-] + [H] (hydrogen atom) | 470 |
| C-H | C=CS(=O)(=O)[CH]C[N+](=O)[O-] + [H] (hydrogen atom) | 427 |
| C-H | C=CS(=O)(=O)C[CH][N+](=O)[O-] + [H] (hydrogen atom) | 404 |
| C-N | [CH2]CS(=O)(=O)C=C + O=[N+][O-] | 249 |

C=CS(=O)(=O)CC[SiH3]:

| bond | radicals formed | bond dissociation enthalpy (kJ/mol) |
| --- | --- | --- |
| C-S | [CH]=C (vinyl radical) + O=[S](=O)CC[SiH3] | 334 |
| C-S | C=C[S](=O)=O + [CH2]C[SiH3] | 294 |
| C-C | [CH2]S(=O)(=O)C=C + [CH2][SiH3] | 377 |
| C-Si | [CH2]CS(=O)(=O)C=C + [SiH3] | 358 |
| C-H | [CH]=CS(=O)(=O)CC[SiH3] + [H] (hydrogen atom) | 464 |
| C-H | C=[C]S(=O)(=O)CC[SiH3] + [H] (hydrogen atom) | 465 |
| C-H | C=CS(=O)(=O)[CH]C[SiH3] + [H] (hydrogen atom) | 407 |
| C-H | C=CS(=O)(=O)C[CH][SiH3] + [H] (hydrogen atom) | 407 |
| Si-H | C=CS(=O)(=O)CC[SiH2] + [H] (hydrogen atom) | 388 |

C=CS(=O)(=O)CC[Si](C)(C)C:

| bond | radicals formed | bond dissociation enthalpy (kJ/mol) |
| --- | --- | --- |
| C-S | [CH]=C (vinyl radical) + C[Si](C)(C)CC[S](=O)=O | 333 |
| C-S | C=C[S](=O)=O + [CH2]C[Si](C)(C)C | 297 |
| C-C | [CH2]S(=O)(=O)C=C + [CH2][Si](C)(C)C | 381 |
| C-Si | [CH2]CS(=O)(=O)C=C + C[Si](C)C | 380 |
| C-Si | C=CS(=O)(=O)CC[Si](C)C + [CH3] (methyl radical) | 390 |
| C-H | [CH]=CS(=O)(=O)CC[Si](C)(C)C + [H] (hydrogen atom) | 464 |
| C-H | C=[C]S(=O)(=O)CC[Si](C)(C)C + [H] (hydrogen atom) | 465 |
| C-H | C=CS(=O)(=O)[CH]C[Si](C)(C)C + [H] (hydrogen atom) | 401 |
| C-H | C=CS(=O)(=O)C[CH][Si](C)(C)C + [H] (hydrogen atom) | 404 |
| C-H | [CH2][Si](C)(C)CCS(=O)(=O)C=C + [H] (hydrogen atom) | 424 |

C=CS(=O)(=O)CCc1ccc(C(F)(F)F)cc1:

| bond | radicals formed | bond dissociation enthalpy (kJ/mol) |
| --- | --- | --- |
| C-S | [CH]=C (vinyl radical) + O=[S](=O)CCc1ccc(C(F)(F)F)cc1 | 335 |
| C-S | C=C[S](=O)=O + [CH2]Cc1ccc(C(F)(F)F)cc1 | 305 |
| C-C | [CH2]S(=O)(=O)C=C + [CH2]c1ccc(C(F)(F)F)cc1 | 339 |
| C-C | [CH2]CS(=O)(=O)C=C + FC(F)(F)c1cc[c]cc1 | 432 |
| C-C | C=CS(=O)(=O)CCc1cc[c]cc1 + F[C](F)F | 463 |
| C-F | C=CS(=O)(=O)CCc1ccc([C](F)F)cc1 + [F] (fluorine atom) | 499 |
| C-H | [CH]=CS(=O)(=O)CCc1ccc(C(F)(F)F)cc1 + [H] (hydrogen atom) | 465 |
| C-H | C=[C]S(=O)(=O)CCc1ccc(C(F)(F)F)cc1 + [H] (hydrogen atom) | 465 |
| C-H | C=CS(=O)(=O)[CH]Cc1ccc(C(F)(F)F)cc1 + [H] (hydrogen atom) | 418 |
| C-H | C=CS(=O)(=O)C[CH]c1ccc(C(F)(F)F)cc1 + [H] (hydrogen atom) | 368 |
| C-H | C=CS(=O)(=O)CCc1[c]cc(C(F)(F)F)cc1 + [H] (hydrogen atom) | 473 |
| C-H | C=CS(=O)(=O)CCc1c[c]c(C(F)(F)F)cc1 + [H] (hydrogen atom) | 478 |

C=CS(=O)(=O)CCc1ccc(C)cc1:

| bond | radicals formed | bond dissociation enthalpy (kJ/mol) |
| --- | --- | --- |
| C-S | [CH]=C (vinyl radical) + Cc1ccc(CC[S](=O)=O)cc1 | 334 |
| C-S | C=C[S](=O)=O + [CH2]Cc1ccc(C)cc1 | 308 |
| C-C | [CH2]S(=O)(=O)C=C + [CH2]c1ccc(C)cc1 | 341 |
| C-C | [CH2]CS(=O)(=O)C=C + Cc1cc[c]cc1 | 433 |
| C-C | C=CS(=O)(=O)CCc1cc[c]cc1 + [CH3] (methyl radical) | 434 |
| C-H | [CH]=CS(=O)(=O)CCc1ccc(C)cc1 + [H] (hydrogen atom) | 464 |
| C-H | C=[C]S(=O)(=O)CCc1ccc(C)cc1 + [H] (hydrogen atom) | 469 |
| C-H | C=CS(=O)(=O)[CH]Cc1ccc(C)cc1 + [H] (hydrogen atom) | 417 |
| C-H | C=CS(=O)(=O)C[CH]c1ccc(C)cc1 + [H] (hydrogen atom) | 368 |
| C-H | C=CS(=O)(=O)CCc1[c]cc(C)cc1 + [H] (hydrogen atom) | 470 |
| C-H | C=CS(=O)(=O)CCc1c[c]c(C)cc1 + [H] (hydrogen atom) | 471 |
| C-H | [CH2]c1ccc(CCS(=O)(=O)C=C)cc1 + [H] (hydrogen atom) | 375 |

C=CS(=O)(=O)CCc1ccc(Cl)cc1:

| bond | radicals formed | bond dissociation enthalpy (kJ/mol) |
| --- | --- | --- |
| C-S | [CH]=C (vinyl radical) + O=[S](=O)CCc1ccc(Cl)cc1 | 334 |
| C-S | C=C[S](=O)=O + [CH2]Cc1ccc(Cl)cc1 | 306 |
| C-C | [CH2]S(=O)(=O)C=C + [CH2]c1ccc(Cl)cc1 | 339 |
| C-C | [CH2]CS(=O)(=O)C=C + Clc1cc[c]cc1 | 433 |
| C-Cl | C=CS(=O)(=O)CCc1cc[c]cc1 + [Cl] (chlorine atom) | 406 |
| C-H | [CH]=CS(=O)(=O)CCc1ccc(Cl)cc1 + [H] (hydrogen atom) | 465 |
| C-H | C=[C]S(=O)(=O)CCc1ccc(Cl)cc1 + [H] (hydrogen atom) | 466 |
| C-H | C=CS(=O)(=O)[CH]Cc1ccc(Cl)cc1 + [H] (hydrogen atom) | 417 |
| C-H | C=CS(=O)(=O)C[CH]c1ccc(Cl)cc1 + [H] (hydrogen atom) | 367 |
| C-H | C=CS(=O)(=O)CCc1[c]cc(Cl)cc1 + [H] (hydrogen atom) | 471 |
| C-H | C=CS(=O)(=O)CCc1c[c]c(Cl)cc1 + [H] (hydrogen atom) | 479 |